**Acidities of C#Cc1c[nH]c(C(C)C)n1 (calculated, gas phase, 298.15 K, machine-learned potential, ±0.5 kcal/mol)**

ion formed: atom; deprotonation enthalpy (kcal/mol)
- C#Cc1c[n-]c(C(C)C)n1: N; 340.3
- [C-]#Cc1c[nH]c(C(C)C)n1: C; 377.6